**Computed geometry (gas phase, Å, at the energy minimum)**

24
C11H11FO
H -0.49 2.50 1.14
C -0.76 0.93 -0.30
C -2.28 2.81 0.02
H -2.57 3.72 0.52
C -3.08 2.30 -0.99
H -3.40 0.78 -2.46
C -1.59 0.46 -1.33
H 1.04 0.79 0.89
C 0.47 0.27 0.13
C 2.26 -1.47 0.27
H 3.08 -1.51 -0.43
H 2.87 -3.45 1.12
C -1.13 2.11 0.35
F -4.20 2.96 -1.33
C 2.63 -1.31 1.71
H 0.87 -2.49 -1.28
H 3.67 -1.20 1.95
H -1.33 -0.44 -1.85
O 0.42 -1.64 -1.25
C 1.00 -0.89 -0.27
H 1.16 -2.95 1.51
C 2.15 -2.65 1.22
C -2.75 1.14 -1.67
H 1.95 -0.75 2.34

Structure: O/C(=C\c1ccc(F)cc1)C1CC1

17
C6H7F3O
C -0.29 0.35 0.45
O -0.14 2.70 1.07
C -0.16 -0.25 1.81
H -0.41 -0.68 -2.87
C -0.27 1.67 0.21
H 0.58 -2.47 -1.39
C 0.16 -0.37 -2.01
F -0.26 0.66 2.80
H 0.74 0.53 -2.14
H -0.37 2.02 -0.81
F 1.01 -0.88 1.98
C -0.44 -0.63 -0.66
H -0.09 2.36 1.97
C 0.75 -1.44 -1.13
H -1.38 -1.17 -0.66
F -1.12 -1.16 2.03
H 1.70 -1.23 -0.66

Structure: O/C=C(/C1CC1)C(F)(F)F

19
C7H10O2
H 0.92 -0.90 2.88
H -0.67 -1.99 0.45
O -1.09 -0.91 -1.81
H -1.45 0.52 -3.34
C -0.25 0.03 1.21
H 1.31 1.72 -1.38
O 2.10 1.54 0.47
H 1.58 -1.24 1.21
C -1.04 0.39 -1.18
H 1.88 1.08 1.29
H -0.72 0.71 1.92
H -1.34 -1.67 2.12
C -0.00 0.59 -0.15
C -0.62 -1.41 1.36
H 0.31 0.24 -2.92
H -2.03 0.76 -0.93
C -0.72 0.23 -2.60
C 0.73 -0.95 1.81
C 1.11 1.28 -0.42

Structure: O/C=C(\C1CC1)[C@H]1CO1